**Calculated tautomers (isolated molecules, 298.15 K, machine-learned potential, ±0.02 eV)**

tautomer A	tautomer B	ΔH (A to B) (eV)	ΔG (A to B) (eV)	B at equilibrium (%)
O=C(O)C1CCC(F)N1	OC(O)=C1CCC(F)N1	1.089	1.070	<1
O=C(O)C1CCC(O)(Cl)CNC1	OC(O)=C1CCC(O)(Cl)CNC1	0.947	0.938	<1